**Isomers (computed, isolated molecules, 298.15 K)**

C12H15ClN6O2 (±4 kJ/mol)

isomer	relative enthalpy (kJ/mol)
C#CN1C[C@](Cl)(/C=N/O)CC[C@H]1NC(=O)Nc1cnc[nH]1	321.6
CC(C)c1nc(Cl)c(CNc2ncn(C)n2)c(C(=O)O)n1	0.0

C8H10O3 (±0.9 kJ/mol)

isomer	relative enthalpy (kJ/mol)
C=C/C=C(/COC)C(=O)C=O	2.1
C=C/C=C(\COC)C(=O)C=O	0.0

C12H13NO (±3 kJ/mol)

isomer	relative enthalpy (kJ/mol)
CC(C)c1cc(-c2ccccc2)no1	35.7
C=C(C)[C@H](O)Cc1ccc(C#N)cc1	0.0

C11H11N3O (±3 kJ/mol)

isomer	relative enthalpy (kJ/mol)
COc1cnnc(Cc2ccccc2)n1	154.1
Cn1nncc1CC(=O)c1ccccc1	141.1
CC(=O)c1c(C)c(C)cc2ncnnc12	127.1
Cc1cccc(OCc2cnccn2)n1	82.9
CC(=O)Nc1ccc2cnncc2c1C	67.5
O=C(Nc1ccccc1)Nc1cc[nH]c1	0.0

C5H6O5S (±2 kJ/mol)

isomer	relative enthalpy (kJ/mol)
CS(=O)(=O)C(=O)C(=O)[C@H]1CO1	280.6
CC(=O)C(=O)C(=O)S(C)(=O)=O	172.3
CS(=O)(=O)C(=O)CC(=O)C=O	156.2
O=S(=O)(O)OCc1ccco1	100.2
CS(=O)(=O)[C@H]1CC(=O)OC1=O	0.0

C8H13NO (±0.8 kJ/mol)

isomer	relative enthalpy (kJ/mol)
CC(=O)N[C@H]1C[C@H]1C1CC1	3.9
CC(=O)N[C@H]1C[C@@H]1C1CC1	0.0